Computed conformers (isolated molecules, atoms numbered as in the SMILES, hydrogens last, from a machine-learned potential, ±0.004 eV)

**CS(=O)(=O)c1ccc(Cc2ccccc2)nn1**

conformer	shape	ΔE (eV)
1	C1-S2-C5-C6 -141°; C7-C8-C9-C10 75°; C8-C9-C10-C11 66°	0.000
2	C1-S2-C5-C6 145°; C7-C8-C9-C10 -58°; C8-C9-C10-C11 -66°	0.000
3	C1-S2-C5-C6 -143°; C7-C8-C9-C10 -45°; C8-C9-C10-C11 110°	0.001
4	C1-S2-C5-C6 -160°; C7-C8-C9-C10 -61°; C8-C9-C10-C11 112°	0.004

**CS(=O)(=O)c1ccc(F)nn1**

conformer	shape	ΔE (eV)
1	C1-S2-C5-C6 -169°	0.000
2	C1-S2-C5-C6 0°	0.308

**CS(=O)(=O)c1ccc(O)nn1**

conformer	shape	ΔE (eV)
1	C1-S2-C5-C6 -142°; C7-C8-O9-H17 180°	0.000
2	C1-S2-C5-C6 173°; C7-C8-O9-H17 0°	0.265

**CSc1ccc(-c2ccccc2)nn1**

conformer	shape	ΔE (eV)
1	C1-S2-C3-C4 180°; C5-C6-C7-C8 -28°	0.000
2	C1-S2-C3-C4 179°; C5-C6-C7-C8 3°	0.015
3	C1-S2-C3-C4 0°; C5-C6-C7-C8 -153°	0.121

**CSc1ccc(C(C)(C)C)nn1**

conformer	shape	ΔE (eV)
1	C1-S2-C3-C4 -180°; C5-C6-C7-C8 0°	0.000
2	C1-S2-C3-C4 180°; C5-C6-C7-C8 -180°	0.006
3	C1-S2-C3-C4 179°; C5-C6-C7-C8 154°	0.023

**CSc1ccc(Cc2ccccc2)nn1**

conformer	shape	ΔE (eV)
1	C1-S2-C3-C4 -180°; C5-C6-C7-C8 70°; C6-C7-C8-C9 -117°	0.000
2	C1-S2-C3-C4 180°; C5-C6-C7-C8 -64°; C6-C7-C8-C9 -65°	0.000
3	C1-S2-C3-C4 179°; C5-C6-C7-C8 -74°; C6-C7-C8-C9 119°	0.001
4	C1-S2-C3-C4 -180°; C5-C6-C7-C8 -72°; C6-C7-C8-C9 -69°	0.002
5	C1-S2-C3-C4 178°; C5-C6-C7-C8 41°; C6-C7-C8-C9 66°	0.008